## Reaction energies, calculated (gas phase, 298.15 K, from a machine-learned potential, ±0.8 kcal/mol)

| reaction | type | heat of reaction (kcal/mol) | ΔG (kcal/mol) |
| --- | --- | --- | --- |
| NCc1ccc2ccc(C(N)=O)nc2c1 + chlorine, ClCl -> NCc1ccc2c(Cl)cc(C(N)=O)nc2c1 + hydrogen chloride, Cl | chlorination of the aromatic ring | -29.1 | -28.6 |
| NCc1ccc2ccc(C(N)=O)nc2c1 + chlorine, ClCl -> NCc1cc(Cl)c2ccc(C(N)=O)nc2c1 + hydrogen chloride, Cl | chlorination of the aromatic ring | -29.0 | -28.5 |
| NCc1ccc2ccc(C(N)=O)nc2c1 + methane, C -> Cc1ccc2ccc(CN)cc2n1 + formamide, NC=O | exchange of groups with methane | 10.9 | 7.8 |
| NCc1ccc2ccc(C(N)=O)nc2c1 + methane, C -> methylamine, CN + Cc1ccc2ccc(C(N)=O)nc2c1 | exchange of groups with methane | 4.1 | 1.8 |
| NCc1ccc2ccc(C(N)=O)nc2c1 + nitric acid, O[N+](=O)[O-] -> NCc1cc2nc(C(N)=O)ccc2cc1[N+](=O)[O-] + water, O | nitration of the aromatic ring with nitric acid | -26.9 | -25.0 |
| NCc1ccc2ccc(C(N)=O)nc2c1 + water, O -> ammonia, N + NCc1ccc2ccc(C(=O)O)nc2c1 | hydrolysis of the C(=O)-N bond | 3.2 | 3.7 |
| NCc1ccc2ccc(C(N)=O)nc2c1 + nitric acid, O[N+](=O)[O-] -> NCc1cc([N+](=O)[O-])c2ccc(C(N)=O)nc2c1 + water, O | nitration of the aromatic ring with nitric acid | -26.2 | -24.8 |
| NCc1ccc2ccc(C(N)=O)nc2c1 + chlorine, ClCl -> NC(=O)c1ccc2ccc(C(N)Cl)cc2n1 + hydrogen chloride, Cl | chlorination of a saturated carbon | -33.7 | -32.6 |
| NCc1ccc2ccc(C=O)cc2n1 + chlorine, ClCl -> NC(Cl)c1ccc2ccc(C=O)cc2n1 + hydrogen chloride, Cl | chlorination of a saturated carbon | -34.4 | -33.2 |
| NCc1ccc2ccc(C=O)cc2n1 + hydrogen peroxide, OO -> NCc1ccc2ccc(C(=O)O)cc2n1 + water, O | oxidation of the C(=O)-H group with hydrogen peroxide | -86.7 | -85.3 |
| NCc1ccc2ccc(C=O)cc2n1 + methanol, CO -> COC(O)c1ccc2ccc(CN)nc2c1 | addition of methanol to the carbonyl group | -8.0 | 4.7 |
| NCc1ccc2ccc(C=O)cc2n1 + methylamine, CN -> CN=Cc1ccc2ccc(CN)nc2c1 + water, O | imine formation with methylamine | -5.6 | -4.3 |
| NCc1ccc2ccc(C=O)cc2n1 + nitric acid, O[N+](=O)[O-] -> NCc1nc2cc(C=O)ccc2cc1[N+](=O)[O-] + water, O | nitration of the aromatic ring with nitric acid | -25.2 | -23.2 |
| NCc1ccc2ccc(C=O)cc2n1 + nitric acid, O[N+](=O)[O-] -> NCc1ccc2ccc(C=O)c([N+](=O)[O-])c2n1 + water, O | nitration of the aromatic ring with nitric acid | -22.1 | -20.8 |
| NCc1ccc2ccc(C=O)cc2n1 + methane, C -> methylamine, CN + Cc1ccc2ccc(C=O)cc2n1 | exchange of groups with methane | 4.3 | 2.2 |
| NCc1ccc2ccc(C=O)cc2n1 + chlorine, ClCl -> NCc1cc(Cl)c2ccc(C=O)cc2n1 + hydrogen chloride, Cl | chlorination of the aromatic ring | -29.0 | -28.1 |
| NCc1ccc2ccc(C=O)nc2c1 + hydrogen, [H][H] -> NCc1ccc2ccc(CO)nc2c1 | hydrogenation of the C=O bond | -17.9 | -9.3 |
| NCc1ccc2ccc(C=O)nc2c1 + methane, C -> formaldehyde, C=O + Cc1ccc2ccc(CN)cc2n1 | exchange of groups with methane | 11.0 | 9.0 |
| NCc1ccc2ccc(C=O)nc2c1 + chlorine, ClCl -> NCc1ccc2cc(Cl)c(C=O)nc2c1 + hydrogen chloride, Cl | chlorination of the aromatic ring | -23.8 | -23.4 |
| NCc1ccc2ccc(C=O)nc2c1 + chlorine, ClCl -> NC(Cl)c1ccc2ccc(C=O)nc2c1 + hydrogen chloride, Cl | chlorination of a saturated carbon | -33.6 | -32.6 |
| NCc1ccc2ccc(C=O)nc2c1 + hydrogen peroxide, OO -> NCc1ccc2ccc(C(=O)O)nc2c1 + water, O | oxidation of the C(=O)-H group with hydrogen peroxide | -88.0 | -86.4 |
| NCc1ccc2ccc(C=O)nc2c1 + nitric acid, O[N+](=O)[O-] -> NCc1ccc2ccc(C=O)nc2c1[N+](=O)[O-] + water, O | nitration of the aromatic ring with nitric acid | -24.2 | -22.9 |
| NCc1ccc2ccc(C=O)nc2c1 + chlorine, ClCl -> NCc1cc(Cl)c2ccc(C=O)nc2c1 + hydrogen chloride, Cl | chlorination of the aromatic ring | -28.9 | -28.4 |
| NCc1ccc2ccc(C=O)nc2c1 + methanol, CO -> COC(O)c1ccc2ccc(CN)cc2n1 | addition of methanol to the carbonyl group | -11.2 | 1.7 |